# Heats of reaction, computed (isolated molecules, 298.15 K, machine-learned potential, ±0.6 kcal/mol)

reaction: type; ΔH (kcal/mol); Gibbs energy of reaction (kcal/mol); log10 K
CN(C)CC(=N)O + methane, C -> CCN(C)C + N=CO: exchange of groups with methane; 9.1; 7.0; -5.1
CN(C)CC(=N)O + methane, C -> CC(=N)O + trimethylamine, CN(C)C: exchange of groups with methane; 3.8; 2.1; -1.5
CN(C)CC(=N)O + chlorine, ClCl -> CN(CCl)CC(=N)O + hydrogen chloride, Cl: chlorination of a saturated carbon; -33.2; -32.8; 24.0
CN(C)CC(=N)O + hydrogen, [H][H] -> CN(C)CC(N)O: hydrogenation of the C=N bond; -14.1; -5.5; 4.0
CN(C)CC(=N)O + chlorine, ClCl -> CN(C)C(Cl)C(=N)O + hydrogen chloride, Cl: chlorination of a saturated carbon; -30.9; -30.6; 22.5
CCC1CCC(O)CC1 -> CCC1CC=CCC1 + water, O: loss of water; 10.4; -1.0; 0.7
CCC1CCC(O)CC1 + chlorine, ClCl -> CCC1CCC(O)(Cl)CC1 + hydrogen chloride, Cl: chlorination of a saturated carbon; -36.5; -35.5; 26.0
CCC1CCC(O)CC1 + methane, C -> ethane, CC + CC1CCC(O)CC1: exchange of groups with methane; 2.1; 1.3; -1.0
CCC1CCC(O)CC1 -> CCC1CCC(=O)CC1 + hydrogen, [H][H]: loss of hydrogen from the alcohol; 14.9; 5.8; -4.3
CCC1CCC(O)CC1 + chlorine, ClCl -> CC(Cl)C1CCC(O)CC1 + hydrogen chloride, Cl: chlorination of a saturated carbon; -31.3; -30.4; 22.3
NCC1CCCC(S)N1 + chlorine, ClCl -> NCC1(Cl)CCCC(S)N1 + hydrogen chloride, Cl: chlorination of a saturated carbon; -37.2; -36.6; 26.8
NCC1CCCC(S)N1 + chlorine, ClCl -> NCC1CCCC(S)(Cl)N1 + hydrogen chloride, Cl: chlorination of a saturated carbon; -34.6; -33.7; 24.7
NCC1CCCC(S)N1 + methane, C -> CC1CCCC(S)N1 + methylamine, CN: exchange of groups with methane; 5.6; 3.6; -2.6
C=CCCC(=O)C=C + methane, C -> ethylene, C=C + C=CC(=O)CCC: exchange of groups with methane; 5.0; 3.9; -2.8
C=CCCC(=O)C=C + bromine, BrBr -> C=CCCC(=O)C(Br)CBr: addition of bromine to the C=C bond; -26.7; -15.6; 11.5
C=CCCC(=O)C=C + hydrogen chloride, Cl -> C=CCCC(=O)C(C)Cl: addition of hydrogen chloride to the C=C bond; -14.3; -3.1; 2.3
C=CCCC(=O)C=C + hydrogen chloride, Cl -> C=CCCC(=O)CCCl: addition of hydrogen chloride to the C=C bond; -14.3; -4.1; 3.0
C=CCCC(=O)C=C + methylamine, CN -> C=CCCC(C=C)=NC + water, O: imine formation with methylamine; -0.3; 0.6; -0.4
C=CCCC(=O)C=C + chlorine, ClCl -> C=CC(=O)CC(Cl)C=C + hydrogen chloride, Cl: chlorination of a saturated carbon; -29.6; -29.0; 21.3
C=CCCC(=O)C=C + hydrogen bromide, Br -> C=CC(=O)CCCCBr: addition of hydrogen bromide to the C=C bond; -17.5; -6.5; 4.8
C=CCCC(=O)C=C + 1,3-butadiene, C=CC=C -> C=CC(=O)CCC1CC=CCC1: Diels-Alder reaction with 1,3-butadiene; -39.3; -24.2; 17.8
CC(=O)CCCN(C)C + hydrogen, [H][H] -> CC(O)CCCN(C)C: hydrogenation of the C=O bond; -14.0; -4.4; 3.3
CC(=O)CCCN(C)C + water, O -> CN(C)CCCC(C)(O)O: hydration of the carbonyl group; -8.5; 4.0; -2.9
CC(=O)CCCN(C)C + hydrogen cyanide, C#N -> CN(C)CCCC(C)(O)C#N: addition of hydrogen cyanide to the carbonyl group; -15.8; -3.5; 2.5
CC(=O)CCCN(C)C + hydroxylamine, NO -> CC(CCCN(C)C)=NO + water, O: oxime formation; -8.8; -7.8; 5.7
CC(=O)CCCN(C)C + methanol, CO -> COC(C)(O)CCCN(C)C: addition of methanol to the carbonyl group; -12.0; 2.1; -1.6
CC(=O)CCCN(C)C + methane, C -> 2-butanone, CCC(C)=O + CCN(C)C: exchange of groups with methane; 4.4; 0.9; -0.7
CC(=O)CCCN(C)C + chlorine, ClCl -> CN(C)CCCC(=O)CCl + hydrogen chloride, Cl: chlorination of a saturated carbon; -25.5; -24.5; 17.9
CC(=O)CCCN(C)C + methylamine, CN -> CN=C(C)CCCN(C)C + water, O: imine formation with methylamine; 2.1; 3.0; -2.2
CC(C=O)S(C)(=O)=O + methanol, CO -> COC(O)C(C)S(C)(=O)=O: addition of methanol to the carbonyl group; -16.4; -2.5; 1.8
CC(C=O)S(C)(=O)=O + hydrogen cyanide, C#N -> CC(C(O)C#N)S(C)(=O)=O: addition of hydrogen cyanide to the carbonyl group; -15.0; -2.7; 2.0
CC(C=O)S(C)(=O)=O + water, O -> CC(C(O)O)S(C)(=O)=O: hydration of the carbonyl group; -11.4; 1.3; -0.9
CC(C=O)S(C)(=O)=O + methane, C -> ethane, CC + CS(=O)(=O)CC=O: exchange of groups with methane; 5.2; 4.2; -3.1
CC(C=O)S(C)(=O)=O + chlorine, ClCl -> CS(=O)(=O)C(C=O)CCl + hydrogen chloride, Cl: chlorination of a saturated carbon; -25.7; -25.1; 18.4
CC(C=O)S(C)(=O)=O + hydrogen, [H][H] -> CC(CO)S(C)(=O)=O: hydrogenation of the C=O bond; -20.8; -11.3; 8.3
CC(C=O)S(C)(=O)=O + methylamine, CN -> CN=CC(C)S(C)(=O)=O + water, O: imine formation with methylamine; -7.4; -5.9; 4.4
CC(C=O)S(C)(=O)=O + methane, C -> formaldehyde, C=O + CC(C)S(C)(=O)=O: exchange of groups with methane; 7.7; 6.8; -5.0
O=C(O)C(=O)C(F)(F)F + methylamine, CN -> CNC(=O)C(=O)C(F)(F)F + water, O: condensation of the acid with methylamine; -13.3; -12.8; 9.4
O=C(O)C(=O)C(F)(F)F + hydrogen cyanide, C#N -> N#CC(O)(C(=O)O)C(F)(F)F: addition of hydrogen cyanide to the carbonyl group; -17.0; -5.6; 4.1
O=C(O)C(=O)C(F)(F)F -> O=CC(F)(F)F + carbon dioxide, O=C=O: loss of carbon dioxide; -12.6; -23.6; 17.3
O=C(O)C(=O)C(F)(F)F + water, O -> O=C(O)C(O)(O)C(F)(F)F: hydration of the carbonyl group; -15.4; -3.7; 2.7
O=C(O)C(=O)C(F)(F)F + methane, C -> acetic acid, CC(=O)O + O=CC(F)(F)F: exchange of groups with methane; -3.5; -6.6; 4.8
O=C(O)C(=O)C(F)(F)F + hydroxylamine, NO -> O=C(O)C(=NO)C(F)(F)F + water, O: oxime formation; -14.1; -12.8; 9.4
O=C(O)C(=O)C(F)(F)F + methylamine, CN -> CN=C(C(=O)O)C(F)(F)F + water, O: imine formation with methylamine; -8.3; -6.6; 4.8
O=C(O)C(=O)C(F)(F)F + methanol, CO -> COC(O)(C(=O)O)C(F)(F)F: addition of methanol to the carbonyl group; -19.1; -5.9; 4.3
C=CCC(O)CN(C)C -> C=CCC=CN(C)C + water, O: loss of water; 8.8; -2.9; 2.1
C=CCC(O)CN(C)C + hydrogen bromide, Br -> CN(C)CC(O)CCCBr: addition of hydrogen bromide to the C=C bond; -18.0; -6.6; 4.8
C=CCC(O)CN(C)C + bromine, BrBr -> CN(C)CC(O)CC(Br)CBr: addition of bromine to the C=C bond; -30.8; -18.9; 13.8
C=CCC(O)CN(C)C + methane, C -> C=CCC(C)O + trimethylamine, CN(C)C: exchange of groups with methane; 4.7; 3.4; -2.5
C=CCC(O)CN(C)C + 1,3-butadiene, C=CC=C -> CN(C)CC(O)CC1CC=CCC1: Diels-Alder reaction with 1,3-butadiene; -39.5; -24.4; 17.9
C=CCC(O)CN(C)C + water, O -> CN(C)CC(O)CCCO: addition of water to the C=C bond; -8.5; 2.7; -2.0
C=CCC(O)CN(C)C + chlorine, ClCl -> C=CCC(O)(Cl)CN(C)C + hydrogen chloride, Cl: chlorination of a saturated carbon; -34.0; -33.1; 24.3
C=CCC(O)CN(C)C + hydrogen chloride, Cl -> CC(Cl)CC(O)CN(C)C: addition of hydrogen chloride to the C=C bond; -18.8; -7.7; 5.6
COC1COCO1 + chlorine, ClCl -> ClCOC1COCO1 + hydrogen chloride, Cl: chlorination of a saturated carbon; -31.5; -30.9; 22.7
COC1COCO1 + chlorine, ClCl -> COC1(Cl)COCO1 + hydrogen chloride, Cl: chlorination of a saturated carbon; -31.8; -31.2; 22.9
CC#CC(O)CC(C)=O + chlorine, ClCl -> CC#CC(O)(Cl)CC(C)=O + hydrogen chloride, Cl: chlorination of a saturated carbon; -31.9; -31.1; 22.8
CC#CC(O)CC(C)=O + chlorine, ClCl -> CC(=O)CC(O)C#CCCl + hydrogen chloride, Cl: chlorination of a saturated carbon; -24.4; -23.4; 17.1
CC#CC(O)CC(C)=O + hydroxylamine, NO -> CC#CC(O)CC(C)=NO + water, O: oxime formation; -10.4; -9.1; 6.7
CC#CC(O)CC(C)=O + hydrogen, [H][H] -> CC=CC(O)CC(C)=O: hydrogenation of the C#C bond to C=C; -41.2; -31.8; 23.3
CC#CC(O)CC(C)=O + methane, C -> C#CC(O)CC(C)=O + ethane, CC: exchange of groups with methane; 7.3; 7.4; -5.5
CC#CC(O)CC(C)=O + methanol, CO -> CC#CC(O)CC(C)(O)OC: addition of methanol to the carbonyl group; -10.2; 4.0; -2.9
CC#CC(O)CC(C)=O + water, O -> CC#CC(O)CC(C)(O)O: hydration of the carbonyl group; -6.7; 5.2; -3.8
CC#CC(O)CC(C)=O + methylamine, CN -> CC#CC(O)CC(C)=NC + water, O: imine formation with methylamine; -1.5; -0.5; 0.4
CC(CCCO)C(=O)O -> CCCCCO + carbon dioxide, O=C=O: loss of carbon dioxide; -4.5; -17.0; 12.5
CC(CCCO)C(=O)O + methanol, CO -> COC(=O)C(C)CCCO + water, O: esterification with methanol; -6.4; -5.4; 4.0
CC(CCCO)C(=O)O -> CC(CCC=O)C(=O)O + hydrogen, [H][H]: loss of hydrogen from the alcohol; 17.0; 6.8; -5.0
CC(CCCO)C(=O)O + methane, C -> propionic acid, CCC(=O)O + 1-butanol, CCCCO: exchange of groups with methane; 4.4; 0.1; -0.0
CC(CCCO)C(=O)O -> C=CCC(C)C(=O)O + water, O: loss of water; 9.1; -3.6; 2.6
CC(CCCO)C(=O)O + chlorine, ClCl -> O=C(O)C(CCl)CCCO + hydrogen chloride, Cl: chlorination of a saturated carbon; -27.0; -26.9; 19.7
CC(CCCO)C(=O)O + methylamine, CN -> CNC(=O)C(C)CCCO + water, O: condensation of the acid with methylamine; -8.9; -8.6; 6.3
CC(CCCO)C(=O)O + chlorine, ClCl -> CC(Cl)(CCCO)C(=O)O + hydrogen chloride, Cl: chlorination of a saturated carbon; -28.3; -27.6; 20.2